Calculated conformers (isolated molecules, atoms numbered as in the SMILES, hydrogens last, ±0.4 kJ/mol)

**CO[C@H]1OC[C@@]2(C)CCCCC[C@@H]2S1**

{"conformer": "1", "shape": "C1-O2-C3-O4 62°; O2 on C3 axial; C7 on C6 axial; C8 on C6 equatorial; C12 on C13 equatorial", "relative_energy_kj_per_mol": 0.0}
{"conformer": "2", "shape": "C1-O2-C3-O4 62°; O2 on C3 axial; C7 on C6 axial; C8 on C6 equatorial; C12 on C13 equatorial", "relative_energy_kj_per_mol": 1.0}
{"conformer": "3", "shape": "C1-O2-C3-O4 165°; O2 on C3 axial; C7 on C6 axial; C8 on C6 equatorial; C12 on C13 equatorial", "relative_energy_kj_per_mol": 1.3}
{"conformer": "4", "shape": "C1-O2-C3-O4 164°; O2 on C3 axial; C7 on C6 axial; C8 on C6 equatorial; C12 on C13 equatorial", "relative_energy_kj_per_mol": 1.9}
{"conformer": "5", "shape": "C1-O2-C3-O4 62°; O2 on C3 axial; C7 on C6 axial; C8 on C6 equatorial; C12 on C13 equatorial", "relative_energy_kj_per_mol": 6.4}

**CO[C@H]1OCC[C@H](C)[C@@H]1CCC[C@H]1CNc2[nH]ncc2C1**

{"conformer": "1", "shape": "C1-O2-C3-O4 62°; C7-C9-C10-C11 169°; C9-C10-C11-C12 -177°; C10-C11-C12-C13 178°; C11-C12-C13-C14 71°; O2 on C3 axial; C8 on C7 equatorial; C10 on C9 axial", "relative_energy_kj_per_mol": 0.0}
{"conformer": "2", "shape": "C1-O2-C3-O4 63°; C7-C9-C10-C11 -176°; C9-C10-C11-C12 99°; C10-C11-C12-C13 -173°; C11-C12-C13-C14 75°; O2 on C3 axial; C8 on C7 equatorial; C10 on C9 axial", "relative_energy_kj_per_mol": 6.2}
{"conformer": "3", "shape": "C1-O2-C3-O4 65°; C7-C9-C10-C11 57°; C9-C10-C11-C12 177°; C10-C11-C12-C13 -177°; C11-C12-C13-C14 -56°; O2 on C3 equatorial; C8 on C7 axial; C10 on C9 equatorial", "relative_energy_kj_per_mol": 10.3}
{"conformer": "4", "shape": "C1-O2-C3-O4 66°; C7-C9-C10-C11 54°; C9-C10-C11-C12 61°; C10-C11-C12-C13 -179°; C11-C12-C13-C14 -56°; O2 on C3 equatorial; C8 on C7 axial; C10 on C9 equatorial", "relative_energy_kj_per_mol": 10.8}
{"conformer": "5", "shape": "C1-O2-C3-O4 65°; C7-C9-C10-C11 57°; C9-C10-C11-C12 173°; C10-C11-C12-C13 180°; C11-C12-C13-C14 175°", "relative_energy_kj_per_mol": 12.9}